Conformers (computed, gas phase, atoms numbered as in the SMILES, hydrogens last, ±0.1 kcal/mol)

**CC(=O)[C@@H]1C[C@H](OC(F)(F)F)[C@@H](N(C)C)[C@@](F)(C(N)=O)C1**

conformer,shape,energy above the lowest (kcal/mol)
1,C1-C2-C4-C5 -83°; C5-C6-O7-C8 82°; C6-O7-C8-F9 52°; C6-C12-N13-C14 31°; C12-C16-C18-N19 -116°; C2 on C4 equatorial; O7 on C6 equatorial; N13 on C12 equatorial; F17 on C16 equatorial; C18 on C16 axial,0.00
2,C1-C2-C4-C5 -153°; C5-C6-O7-C8 -40°; C6-O7-C8-F9 -47°; C6-C12-N13-C14 31°; C12-C16-C18-N19 -112°; C2 on C4 equatorial; O7 on C6 equatorial; N13 on C12 equatorial; F17 on C16 equatorial; C18 on C16 axial,2.62
3,C1-C2-C4-C5 -176°; C5-C6-O7-C8 85°; C6-O7-C8-F9 -61°; C6-C12-N13-C14 -98°; C12-C16-C18-N19 -106°,5.12
4,C1-C2-C4-C5 82°; C5-C6-O7-C8 149°; C6-O7-C8-F9 -131°; C6-C12-N13-C14 77°; C12-C16-C18-N19 -132°; C2 on C4 equatorial; O7 on C6 equatorial; N13 on C12 equatorial; F17 on C16 equatorial; C18 on C16 axial,5.47
5,C1-C2-C4-C5 162°; C5-C6-O7-C8 128°; C6-O7-C8-F9 59°; C6-C12-N13-C14 56°; C12-C16-C18-N19 -84°; C2 on C4 axial; O7 on C6 axial; N13 on C12 axial; F17 on C16 axial; C18 on C16 equatorial,8.29

**CC(=O)[C@@H]1C[C@H](OC(F)(F)F)[C@@H](N(C)C)[C@](F)(C(N)=O)C1**

conformer,shape,energy above the lowest (kcal/mol)
1,C1-C2-C4-C5 -166°; C5-C6-O7-C8 83°; C6-O7-C8-F9 173°; C6-C12-N13-C14 -97°; C12-C16-C18-N19 124°; C2 on C4 equatorial; O7 on C6 equatorial; N13 on C12 equatorial; F17 on C16 axial; C18 on C16 equatorial,0.00
2,C1-C2-C4-C5 40°; C5-C6-O7-C8 85°; C6-O7-C8-F9 174°; C6-C12-N13-C14 -95°; C12-C16-C18-N19 124°; C2 on C4 equatorial; O7 on C6 equatorial; N13 on C12 equatorial; F17 on C16 axial; C18 on C16 equatorial,0.82
3,C1-C2-C4-C5 83°; C5-C6-O7-C8 84°; C6-O7-C8-F9 -66°; C6-C12-N13-C14 36°; C12-C16-C18-N19 123°; C2 on C4 equatorial; O7 on C6 equatorial; N13 on C12 equatorial; F17 on C16 axial; C18 on C16 equatorial,0.88
4,C1-C2-C4-C5 -76°; C5-C6-O7-C8 109°; C6-O7-C8-F9 -178°; C6-C12-N13-C14 74°; C12-C16-C18-N19 121°; C2 on C4 equatorial; O7 on C6 equatorial; N13 on C12 equatorial; F17 on C16 axial; C18 on C16 equatorial,1.56
5,C1-C2-C4-C5 -168°; C5-C6-O7-C8 109°; C6-O7-C8-F9 -178°; C6-C12-N13-C14 72°; C12-C16-C18-N19 119°; C2 on C4 equatorial; O7 on C6 equatorial; N13 on C12 equatorial; F17 on C16 axial; C18 on C16 equatorial,1.91

**C[Si](C)(CCCc1nccnn1)[C@@H](S)S[C@@H]1C[C@@H]1C=O**

conformer,shape,energy above the lowest (kcal/mol)
1,C1-Si2-C4-C5 89°; Si2-C4-C5-C6 172°; C4-C5-C6-C7 -68°; C5-C6-C7-N8 168°; C1-Si2-C13-S14 70°,0.00
2,C1-Si2-C4-C5 -56°; Si2-C4-C5-C6 -178°; C4-C5-C6-C7 -60°; C5-C6-C7-N8 115°; C1-Si2-C13-S14 -180°,1.48
3,C1-Si2-C4-C5 77°; Si2-C4-C5-C6 175°; C4-C5-C6-C7 175°; C5-C6-C7-N8 64°; C1-Si2-C13-S14 64°,1.97
4,C1-Si2-C4-C5 -32°; Si2-C4-C5-C6 -66°; C4-C5-C6-C7 -64°; C5-C6-C7-N8 -62°; C1-Si2-C13-S14 -176°,2.03
5,C1-Si2-C4-C5 93°; Si2-C4-C5-C6 -67°; C4-C5-C6-C7 -63°; C5-C6-C7-N8 -64°; C1-Si2-C13-S14 69°,2.09